**Conformers, computed (isolated molecules, atoms numbered as in the SMILES, hydrogens last, ±0.4 kJ/mol)**

COc1ccc(/C(C)=C/c2ccco2)cc1:

conformer	shape	ΔE (kJ/mol)
1	C1-O2-C3-C4 179°; C5-C6-C7-C8 149°; C7-C9-C10-C11 16°	0.0
2	C1-O2-C3-C4 -180°; C5-C6-C7-C8 -33°; C7-C9-C10-C11 16°	0.1
3	C1-O2-C3-C4 1°; C5-C6-C7-C8 148°; C7-C9-C10-C11 178°	1.4
4	C1-O2-C3-C4 2°; C5-C6-C7-C8 137°; C7-C9-C10-C11 172°	3.0

COc1ccc(/C=C(/C)C(C)(C)C)cc1:

conformer	shape	ΔE (kJ/mol)
1	C1-O2-C3-C4 -179°; C5-C6-C7-C8 106°; C7-C8-C10-C11 -148°	0.0
2	C1-O2-C3-C4 0°; C5-C6-C7-C8 105°; C7-C8-C10-C11 -148°	0.1
3	C1-O2-C3-C4 178°; C5-C6-C7-C8 78°; C7-C8-C10-C11 146°	0.3

COc1ccc(/C=C(\C)C(C)(C)C)cc1:

conformer	shape	ΔE (kJ/mol)
1	C1-O2-C3-C4 0°; C5-C6-C7-C8 -42°; C7-C8-C10-C11 112°	0.0
2	C1-O2-C3-C4 -1°; C5-C6-C7-C8 -139°; C7-C8-C10-C11 10°	0.2

COc1ccc(/C=C(\C)C2CCC2)cc1:

conformer	shape	ΔE (kJ/mol)
1	C1-O2-C3-C4 180°; C5-C6-C7-C8 142°; C7-C8-C10-C11 -14°	0.0
2	C1-O2-C3-C4 179°; C5-C6-C7-C8 41°; C7-C8-C10-C11 119°	0.1
3	C1-O2-C3-C4 1°; C5-C6-C7-C8 -137°; C7-C8-C10-C11 -9°	0.7
4	C1-O2-C3-C4 1°; C5-C6-C7-C8 -39°; C7-C8-C10-C11 -135°	2.2
5	C1-O2-C3-C4 -180°; C5-C6-C7-C8 43°; C7-C8-C10-C11 55°	9.5